**Geometry and vibrations, calculated (isolated molecules, Å, at the energy minimum)**

CC/C=C/C(=O)CS(C)(=O)=O, C7H12O3S

Vibrational wavenumbers, cm⁻¹: 28, 46, 56, 110, 150, 157, 166, 192, 227, 266, 287, 350, 370, 404, 451, 499, 510, 546, 643, 728, 781, 804, 847, 893, 916, 936, 980, 991, 998, 1040, 1097, 1109, 1164, 1189, 1238, 1266, 1306, 1326, 1335, 1360, 1367, 1379, 1418, 1450, 1458, 1462, 1491, 1506, 1513, 1689, 1718, 3036, 3046, 3066, 3088, 3089, 3125, 3130, 3156, 3166, 3172, 3176, 3186
Zero-point energy: 5.062 eV
Entropy at 298.15 K (vibrations below 60 cm^-1 counted as 60): 470.4 J/(mol K)
Rotational constants (GHz): 1.451, 0.597, 0.485

23
C7H12O3S
H 1.157 -2.149 -3.254
H -1.975 2.200 1.770
H -1.972 -0.175 2.589
O 0.665 -1.766 0.197
C -1.342 0.577 3.059
C -0.783 1.256 -0.362
H 0.670 -3.422 -2.097
C -0.102 0.682 -1.527
O -0.667 0.582 -2.602
C 1.328 0.182 -1.412
C -0.307 1.225 0.889
O 2.820 -1.900 -1.026
H -0.409 -2.024 -2.392
S 1.432 -1.551 -0.995
H -0.443 2.475 2.589
H 0.653 0.761 1.086
H -1.759 1.672 -0.578
C -1.049 1.719 2.084
H 1.825 0.307 -2.372
C 0.621 -2.362 -2.334
H -0.420 0.089 3.372
H -1.850 0.950 3.946
H 1.908 0.673 -0.633

CC/C=C\C(=O)CS(C)(=O)=O, C7H12O3S

Vibrational wavenumbers, cm⁻¹: 29, 34, 64, 77, 136, 179, 204, 210, 250, 266, 268, 346, 394, 414, 457, 466, 505, 620, 710, 743, 765, 811, 823, 857, 912, 935, 978, 988, 1010, 1035, 1087, 1096, 1142, 1188, 1218, 1249, 1265, 1307, 1348, 1359, 1381, 1407, 1443, 1454, 1458, 1462, 1493, 1506, 1514, 1667, 1730, 3043, 3055, 3066, 3079, 3111, 3125, 3134, 3149, 3155, 3172, 3184, 3190
Zero-point energy: 5.066 eV
Entropy at 298.15 K (vibrations below 60 cm^-1 counted as 60): 468.5 J/(mol K)
Rotational constants (GHz): 2.274, 0.472, 0.453

23
C7H12O3S
C -1.510 -2.492 -1.547
C -2.047 -1.063 -1.646
H -3.099 -0.653 0.241
C -1.279 0.325 0.344
S 1.701 1.460 1.816
H -1.505 0.713 1.328
H -0.002 2.641 0.815
H -2.142 -3.108 -0.907
C 0.705 1.919 0.407
H -1.474 -2.954 -2.532
O 0.881 0.657 2.676
H 1.361 2.395 -0.318
H 3.547 1.021 0.425
H 2.502 -0.420 0.636
H -1.380 -0.475 -2.271
H -0.504 -2.484 -1.133
H 3.568 0.121 1.968
O 2.312 2.655 2.314
H -3.032 -1.078 -2.115
C 0.027 0.710 -0.216
O 0.591 0.116 -1.117
C -2.177 -0.444 -0.292
C 2.958 0.435 1.125

C#C[C@@H](/C=C\C1CC1)OC=C, C10H12O

Vibrational wavenumbers, cm⁻¹: 29, 54, 92, 112, 141, 153, 211, 252, 287, 304, 366, 474, 496, 565, 589, 637, 644, 674, 707, 764, 776, 831, 836, 856, 918, 962, 967, 979, 991, 993, 1045, 1054, 1078, 1082, 1128, 1187, 1205, 1224, 1230, 1278, 1318, 1341, 1360, 1370, 1449, 1457, 1475, 1513, 1678, 1714, 2182, 3055, 3139, 3147, 3152, 3180, 3182, 3186, 3208, 3235, 3248, 3274, 3465
Zero-point energy: 5.176 eV
Entropy at 298.15 K (vibrations below 60 cm^-1 counted as 60): 446.2 J/(mol K)
Rotational constants (GHz): 1.437, 0.747, 0.541

23
C10H12O
C -1.163 0.408 -0.411
O 0.393 -2.099 1.590
C 1.004 0.088 2.441
C -0.146 2.737 -0.731
C 0.264 -3.634 -1.425
C 0.248 -1.573 0.269
H 0.267 -4.448 -2.106
H 0.895 -1.742 3.490
H 0.792 3.248 -0.579
H -0.971 3.105 -0.141
C -1.036 -0.804 0.132
C 0.776 -1.221 2.551
H 0.288 2.342 -2.872
C -0.445 2.198 -2.094
H -2.157 0.844 -0.448
H 0.867 0.653 1.534
H -1.911 -1.322 0.505
C 0.267 -2.718 -0.644
H 0.894 0.812 -1.034
H 1.327 0.617 3.324
H 1.110 -0.939 0.053
H -1.472 2.204 -2.425
C -0.093 1.245 -0.977